Reaction enthalpies from bond strengths (computed, gas phase, 298.15 K, bond dissociation enthalpies in kJ/mol, machine-learned potential, ±1.8 kJ/mol):

C#CCC(C)C + O → CC(C)CC#CO + [H][H]: ΔH 114 kJ/mol
  broken: C-H in C#CCC(C)C 557, O-H in O 496
  formed: C-O in CC(C)CC#CO 504, H-H in [H][H] 435